Computed heats of reaction (isolated molecules, 298.15 K, ±2 kJ/mol)

reaction	type	reaction enthalpy (kJ/mol)	ΔG (kJ/mol)
C#CCC(C)CBr + [H][H] (hydrogen) ⇌ C=CCC(C)CBr	hydrogenation of the C#C bond to C=C	-167	-130
C#CCC(C)CBr ⇌ C#CCC(=C)C + Br (hydrogen bromide)	loss of hydrogen bromide	68	22
C#CCC(C)CBr + ClCl (chlorine) ⇌ C#CCC(C)C(Cl)Br + Cl (hydrogen chloride)	chlorination of a saturated carbon	-111	-108
C#CCC(C)CBr + ClCl (chlorine) ⇌ C#CCC(C)(Cl)CBr + Cl (hydrogen chloride)	chlorination of a saturated carbon	-130	-126
C=NOC(=O)CN(C)C + C (methane) ⇌ C=NOC(C)=O + CN(C)C (trimethylamine)	exchange of groups with methane	6	0
C=NOC(=O)CN(C)C + C (methane) ⇌ C=NOC=O + CCN(C)C	exchange of groups with methane	26	18
C=NOC(=O)CN(C)C + ClCl (chlorine) ⇌ C=NOC(=O)C(Cl)N(C)C + Cl (hydrogen chloride)	chlorination of a saturated carbon	-129	-128
C=NOC(=O)CN(C)C + ClCl (chlorine) ⇌ C=NOC(=O)CN(C)CCl + Cl (hydrogen chloride)	chlorination of a saturated carbon	-142	-140
ClCC1CCCCN1 + O (water) ⇌ OCC1CCCCN1 + Cl (hydrogen chloride)	exchange of chlorine for hydroxyl	25	29
ClCC1CCCCN1 + C (methane) ⇌ CC1CCCCN1 + CCl (chloromethane)	exchange of groups with methane	23	17
ClCC1CCCCN1 ⇌ C=C1CCCCN1 + Cl (hydrogen chloride)	loss of hydrogen chloride	47	2
ClCC1CCCCN1 + ClCl (chlorine) ⇌ ClC(Cl)C1CCCCN1 + Cl (hydrogen chloride)	chlorination of a saturated carbon	-111	-109